## Calculated bond strengths (gas phase, 298.15 K, some bonds left out, ±0.03 eV)

### N#Cc1cc(OCO)nc(C(=O)O)c1

{"bond": "C-C", "radicals_formed": "[C]#N + O=C(O)c1c[c]cc(OCO)n1", "bond_dissociation_enthalpy_ev": 5.646}
{"bond": "C-H", "radicals_formed": "N#Cc1[c]c(C(=O)O)nc(OCO)c1 + [H] (hydrogen atom)", "bond_dissociation_enthalpy_ev": 5.104}
{"bond": "C-H", "radicals_formed": "N#Cc1[c]c(OCO)nc(C(=O)O)c1 + [H] (hydrogen atom)", "bond_dissociation_enthalpy_ev": 5.084}
{"bond": "O-H", "radicals_formed": "N#Cc1cc(OCO)nc(C([O])=O)c1 + [H] (hydrogen atom)", "bond_dissociation_enthalpy_ev": 4.801}
{"bond": "C-O", "radicals_formed": "N#Cc1cc([C]=O)nc(OCO)c1 + [OH] (hydroxyl radical)", "bond_dissociation_enthalpy_ev": 4.797}
{"bond": "O-H", "radicals_formed": "N#Cc1cc(OC[O])nc(C(=O)O)c1 + [H] (hydrogen atom)", "bond_dissociation_enthalpy_ev": 4.647}
{"bond": "C-O", "radicals_formed": "N#Cc1c[c]nc(C(=O)O)c1 + [O]CO", "bond_dissociation_enthalpy_ev": 4.549}
{"bond": "C-C", "radicals_formed": "N#Cc1c[c]nc(OCO)c1 + O=[C]O", "bond_dissociation_enthalpy_ev": 4.367}
{"bond": "C-O", "radicals_formed": "[CH2]Oc1cc(C#N)cc(C(=O)O)n1 + [OH] (hydroxyl radical)", "bond_dissociation_enthalpy_ev": 4.347}
{"bond": "C-H", "radicals_formed": "N#Cc1cc(O[CH]O)nc(C(=O)O)c1 + [H] (hydrogen atom)", "bond_dissociation_enthalpy_ev": 4.242}
{"bond": "C-O", "radicals_formed": "N#Cc1cc([O])nc(C(=O)O)c1 + [CH2]O", "bond_dissociation_enthalpy_ev": 3.517}

### N#Cc1cc(S(N)(=O)=O)ccn1

{"bond": "C-C", "radicals_formed": "[C]#N + NS(=O)(=O)c1c[c]ncc1", "bond_dissociation_enthalpy_ev": 5.421}
{"bond": "C-H", "radicals_formed": "N#Cc1[c]c(S(N)(=O)=O)ccn1 + [H] (hydrogen atom)", "bond_dissociation_enthalpy_ev": 5.033}
{"bond": "C-H", "radicals_formed": "N#Cc1cc(S(N)(=O)=O)[c]cn1 + [H] (hydrogen atom)", "bond_dissociation_enthalpy_ev": 5.014}
{"bond": "C-H", "radicals_formed": "N#Cc1cc(S(N)(=O)=O)c[c]n1 + [H] (hydrogen atom)", "bond_dissociation_enthalpy_ev": 4.718}
{"bond": "N-H", "radicals_formed": "N#Cc1cc(S([NH])(=O)=O)ccn1 + [H] (hydrogen atom)", "bond_dissociation_enthalpy_ev": 4.650}
{"bond": "C-S", "radicals_formed": "N#Cc1c[c]ccn1 + N[S](=O)=O", "bond_dissociation_enthalpy_ev": 3.536}
{"bond": "N-S", "radicals_formed": "N#Cc1cc([S](=O)=O)ccn1 + [NH2] (amino radical)", "bond_dissociation_enthalpy_ev": 3.393}

### N#Cc1cc(SC2CNC2NS(=O)(=O)C2CCOCC2)no1

{"bond": "C-C", "radicals_formed": "[C]#N + O=S(=O)(NC1NCC1Sc1c[c]on1)C1CCOCC1", "bond_dissociation_enthalpy_ev": 5.784}
{"bond": "C-H", "radicals_formed": "N#Cc1[c]c(SC2CNC2NS(=O)(=O)C2CCOCC2)no1 + [H] (hydrogen atom)", "bond_dissociation_enthalpy_ev": 5.378}
{"bond": "N-H", "radicals_formed": "N#Cc1cc(SC2CNC2[N]S(=O)(=O)C2CCOCC2)no1 + [H] (hydrogen atom)", "bond_dissociation_enthalpy_ev": 4.420}
{"bond": "C-H", "radicals_formed": "N#Cc1cc(SC2CNC2NS(=O)(=O)C2[CH]COCC2)no1 + [H] (hydrogen atom)", "bond_dissociation_enthalpy_ev": 4.415}
{"bond": "C-H", "radicals_formed": "N#Cc1cc(S[C]2CNC2NS(=O)(=O)C2CCOCC2)no1 + [H] (hydrogen atom)", "bond_dissociation_enthalpy_ev": 4.248}
{"bond": "C-H", "radicals_formed": "N#Cc1cc(SC2CNC2NS(=O)(=O)[C]2CCOCC2)no1 + [H] (hydrogen atom)", "bond_dissociation_enthalpy_ev": 4.247}
{"bond": "N-H", "radicals_formed": "N#Cc1cc(SC2C[N]C2NS(=O)(=O)C2CCOCC2)no1 + [H] (hydrogen atom)", "bond_dissociation_enthalpy_ev": 4.193}
{"bond": "C-H", "radicals_formed": "N#Cc1cc(SC2CNC2NS(=O)(=O)C2C[CH]OCC2)no1 + [H] (hydrogen atom)", "bond_dissociation_enthalpy_ev": 4.147}
{"bond": "C-H", "radicals_formed": "N#Cc1cc(SC2[CH]NC2NS(=O)(=O)C2CCOCC2)no1 + [H] (hydrogen atom)", "bond_dissociation_enthalpy_ev": 4.136}
{"bond": "C-H", "radicals_formed": "N#Cc1cc(SC2CN[C]2NS(=O)(=O)C2CCOCC2)no1 + [H] (hydrogen atom)", "bond_dissociation_enthalpy_ev": 4.019}
{"bond": "C-S", "radicals_formed": "N#Cc1c[c]no1 + O=S(=O)(NC1NCC1[S])C1CCOCC1", "bond_dissociation_enthalpy_ev": 4.007}
{"bond": "C-N", "radicals_formed": "N#Cc1cc(SC2[CH]NC2)no1 + [NH]S(=O)(=O)C1CCOCC1", "bond_dissociation_enthalpy_ev": 3.795}
{"bond": "C-S", "radicals_formed": "N#Cc1cc([S])no1 + O=S(=O)(NC1[CH]CN1)C1CCOCC1", "bond_dissociation_enthalpy_ev": 3.323}
{"bond": "C-S", "radicals_formed": "N#Cc1cc(SC2CNC2N[S](=O)=O)no1 + [CH]1CCOCC1", "bond_dissociation_enthalpy_ev": 3.276}
{"bond": "N-S", "radicals_formed": "N#Cc1cc(SC2CNC2[NH])no1 + O=[S](=O)C1CCOCC1", "bond_dissociation_enthalpy_ev": 3.258}

### N#Cc1cc2c(COc3ccc[nH]3)cc3cnccc3c2nn1

{"bond": "C-C", "radicals_formed": "[C]#N + [c]1cc2c(COc3ccc[nH]3)cc3cnccc3c2nn1", "bond_dissociation_enthalpy_ev": 5.522}
{"bond": "C-H", "radicals_formed": "N#Cc1cc2c(COc3cc[c][nH]3)cc3cnccc3c2nn1 + [H] (hydrogen atom)", "bond_dissociation_enthalpy_ev": 5.225}
{"bond": "C-H", "radicals_formed": "N#Cc1cc2c(COc3c[c]c[nH]3)cc3cnccc3c2nn1 + [H] (hydrogen atom)", "bond_dissociation_enthalpy_ev": 5.183}
{"bond": "C-H", "radicals_formed": "N#Cc1cc2c(COc3[c]cc[nH]3)cc3cnccc3c2nn1 + [H] (hydrogen atom)", "bond_dissociation_enthalpy_ev": 5.177}
{"bond": "C-H", "radicals_formed": "N#Cc1cc2c(COc3ccc[nH]3)cc3cnc[c]c3c2nn1 + [H] (hydrogen atom)", "bond_dissociation_enthalpy_ev": 5.005}
{"bond": "C-H", "radicals_formed": "N#Cc1cc2c(COc3ccc[nH]3)[c]c3cnccc3c2nn1 + [H] (hydrogen atom)", "bond_dissociation_enthalpy_ev": 4.925}
{"bond": "C-H", "radicals_formed": "N#Cc1[c]c2c(COc3ccc[nH]3)cc3cnccc3c2nn1 + [H] (hydrogen atom)", "bond_dissociation_enthalpy_ev": 4.884}
{"bond": "C-H", "radicals_formed": "N#Cc1cc2c(COc3ccc[nH]3)cc3cn[c]cc3c2nn1 + [H] (hydrogen atom)", "bond_dissociation_enthalpy_ev": 4.724}
{"bond": "C-O", "radicals_formed": "N#Cc1cc2c(C[O])cc3cnccc3c2nn1 + [c]1ccc[nH]1", "bond_dissociation_enthalpy_ev": 4.696}
{"bond": "C-H", "radicals_formed": "N#Cc1cc2c(COc3ccc[nH]3)cc3[c]nccc3c2nn1 + [H] (hydrogen atom)", "bond_dissociation_enthalpy_ev": 4.632}
{"bond": "C-C", "radicals_formed": "N#Cc1cc2[c]cc3cnccc3c2nn1 + [CH2]Oc1ccc[nH]1", "bond_dissociation_enthalpy_ev": 4.444}
{"bond": "C-H", "radicals_formed": "N#Cc1cc2c([CH]Oc3ccc[nH]3)cc3cnccc3c2nn1 + [H] (hydrogen atom)", "bond_dissociation_enthalpy_ev": 3.630}
{"bond": "N-H", "radicals_formed": "N#Cc1cc2c(COC3=CC=C[N]3)cc3cnccc3c2nn1 + [H] (hydrogen atom)", "bond_dissociation_enthalpy_ev": 3.493}
{"bond": "C-O", "radicals_formed": "[CH2]c1cc2cnccc2c2nnc(C#N)cc12 + [O]c1ccc[nH]1", "bond_dissociation_enthalpy_ev": 1.491}

### N#Cc1cc2nnoc2c(OC(N)=O)n1

{"bond": "C-C", "radicals_formed": "[C]#N + NC(=O)Oc1n[c]cc2nnoc12", "bond_dissociation_enthalpy_ev": 5.505}
{"bond": "C-H", "radicals_formed": "N#Cc1[c]c2nnoc2c(OC(N)=O)n1 + [H] (hydrogen atom)", "bond_dissociation_enthalpy_ev": 5.116}
{"bond": "N-H", "radicals_formed": "N#Cc1cc2nnoc2c(OC([NH])=O)n1 + [H] (hydrogen atom)", "bond_dissociation_enthalpy_ev": 5.004}
{"bond": "C-O", "radicals_formed": "N#Cc1cc2nnoc2[c]n1 + NC([O])=O", "bond_dissociation_enthalpy_ev": 4.301}
{"bond": "C-O", "radicals_formed": "N#Cc1cc2nnoc2c([O])n1 + N[C]=O", "bond_dissociation_enthalpy_ev": 3.492}

### N#Cc1ccc(CC(=O)c2nnsn2)cc1

{"bond": "C-C", "radicals_formed": "[C]#N + O=C(Cc1cc[c]cc1)c1nnsn1", "bond_dissociation_enthalpy_ev": 5.798}
{"bond": "C-H", "radicals_formed": "N#Cc1[c]cc(CC(=O)c2nnsn2)cc1 + [H] (hydrogen atom)", "bond_dissociation_enthalpy_ev": 4.970}
{"bond": "C-H", "radicals_formed": "N#Cc1c[c]c(CC(=O)c2nnsn2)cc1 + [H] (hydrogen atom)", "bond_dissociation_enthalpy_ev": 4.944}
{"bond": "C-C", "radicals_formed": "N#Cc1ccc(C[C]=O)cc1 + [c]1nnsn1", "bond_dissociation_enthalpy_ev": 4.295}
{"bond": "C-C", "radicals_formed": "N#Cc1cc[c]cc1 + [CH2]C(=O)c1nnsn1", "bond_dissociation_enthalpy_ev": 4.178}
{"bond": "C-H", "radicals_formed": "N#Cc1ccc([CH]C(=O)c2nnsn2)cc1 + [H] (hydrogen atom)", "bond_dissociation_enthalpy_ev": 3.605}
{"bond": "C-C", "radicals_formed": "[CH2]c1ccc(C#N)cc1 + O=[C]c1nnsn1", "bond_dissociation_enthalpy_ev": 3.246}

### N#Cc1ccc(OCc2ncccn2)c(CO)n1

{"bond": "C-C", "radicals_formed": "[C]#N + OCc1n[c]ccc1OCc1ncccn1", "bond_dissociation_enthalpy_ev": 5.583}
{"bond": "C-H", "radicals_formed": "N#Cc1ccc(OCc2nc[c]cn2)c(CO)n1 + [H] (hydrogen atom)", "bond_dissociation_enthalpy_ev": 4.991}
{"bond": "C-H", "radicals_formed": "N#Cc1[c]cc(OCc2ncccn2)c(CO)n1 + [H] (hydrogen atom)", "bond_dissociation_enthalpy_ev": 4.975}
{"bond": "C-H", "radicals_formed": "N#Cc1c[c]c(OCc2ncccn2)c(CO)n1 + [H] (hydrogen atom)", "bond_dissociation_enthalpy_ev": 4.908}
{"bond": "O-H", "radicals_formed": "N#Cc1ccc(OCc2ncccn2)c(C[O])n1 + [H] (hydrogen atom)", "bond_dissociation_enthalpy_ev": 4.789}
{"bond": "C-H", "radicals_formed": "N#Cc1ccc(OCc2n[c]ccn2)c(CO)n1 + [H] (hydrogen atom)", "bond_dissociation_enthalpy_ev": 4.654}
{"bond": "C-O", "radicals_formed": "N#Cc1cc[c]c(CO)n1 + [O]Cc1ncccn1", "bond_dissociation_enthalpy_ev": 4.573}
{"bond": "C-C", "radicals_formed": "[CH2]Oc1ccc(C#N)nc1CO + [c]1ncccn1", "bond_dissociation_enthalpy_ev": 4.329}
{"bond": "C-C", "radicals_formed": "N#Cc1ccc(OCc2ncccn2)[c]n1 + [CH2]O", "bond_dissociation_enthalpy_ev": 4.218}
{"bond": "C-H", "radicals_formed": "N#Cc1ccc(O[CH]c2ncccn2)c(CO)n1 + [H] (hydrogen atom)", "bond_dissociation_enthalpy_ev": 3.819}
{"bond": "C-O", "radicals_formed": "[CH2]c1nc(C#N)ccc1OCc1ncccn1 + [OH] (hydroxyl radical)", "bond_dissociation_enthalpy_ev": 3.664}
{"bond": "C-H", "radicals_formed": "N#Cc1ccc(OCc2ncccn2)c([CH]O)n1 + [H] (hydrogen atom)", "bond_dissociation_enthalpy_ev": 3.438}
{"bond": "C-O", "radicals_formed": "N#Cc1ccc([O])c(CO)n1 + [CH2]c1ncccn1", "bond_dissociation_enthalpy_ev": 2.503}